## Electron affinities of radicals, calculated (isolated molecules, 298.15 K, ±1.8 kJ/mol)

radical: anion | electron affinity (kJ/mol)
[NH]Cc1nc[nH]n1: [NH-]Cc1nc[nH]n1 | 76.1
CC1CCCC1[S]: CC1CCCC1[S-] | 205.7
COCSCC[O]: COCSCC[O-] | 223.9
[O]C(=O)N1CCCCC1: O=C([O-])N1CCCCC1 | 316.6
NCC1=N[N]C=N1: NCc1nc[n-]n1 | 327.8